# Tautomeric equilibria, calculated (gas phase, 298.15 K, ±0.5 kcal/mol)

{"tautomer_a": "O=CC1C=C(Br)C=CC1=S", "tautomer_b": "O=Cc1cc(Br)ccc1S", "delta_h_a_to_b_kcal_per_mol": -29.5, "delta_g_a_to_b_kcal_per_mol": -28.8}
{"tautomer_a": "OC=C1C=C(Br)C=CC1=S", "tautomer_b": "O=Cc1cc(Br)ccc1S", "delta_h_a_to_b_kcal_per_mol": -9.8, "delta_g_a_to_b_kcal_per_mol": -10.5}
{"tautomer_a": "O=CC1=CC(Br)=CCC1=S", "tautomer_b": "O=Cc1cc(Br)ccc1S", "delta_h_a_to_b_kcal_per_mol": -28.5, "delta_g_a_to_b_kcal_per_mol": -27.4}
{"tautomer_a": "O=Cc1ccc(=Cc2ccccc2)c(=CO)c1", "tautomer_b": "O=Cc1ccc(Cc2ccccc2)c(C=O)c1", "delta_h_a_to_b_kcal_per_mol": -24.8, "delta_g_a_to_b_kcal_per_mol": -25.1}
{"tautomer_a": "O=CC1=CC(C=O)C=CC1=Cc1ccccc1", "tautomer_b": "O=Cc1ccc(Cc2ccccc2)c(C=O)c1", "delta_h_a_to_b_kcal_per_mol": -28.9, "delta_g_a_to_b_kcal_per_mol": -28.3}
{"tautomer_a": "O=CC1=CC(C=O)C(=Cc2ccccc2)C=C1", "tautomer_b": "O=Cc1ccc(Cc2ccccc2)c(C=O)c1", "delta_h_a_to_b_kcal_per_mol": -29.6, "delta_g_a_to_b_kcal_per_mol": -28.8}
{"tautomer_a": "O=Cc1cc(=CO)ccc1=Cc1ccccc1", "tautomer_b": "O=Cc1ccc(Cc2ccccc2)c(C=O)c1", "delta_h_a_to_b_kcal_per_mol": -23.5, "delta_g_a_to_b_kcal_per_mol": -23.4}
{"tautomer_a": "O=CC1=C(C2CC2)CC(=S)C=C1", "tautomer_b": "O=Cc1ccc(S)cc1C1CC1", "delta_h_a_to_b_kcal_per_mol": -24.1, "delta_g_a_to_b_kcal_per_mol": -24.5}
{"tautomer_a": "O=CC1=CCC(=S)C=C1C1CC1", "tautomer_b": "O=Cc1ccc(S)cc1C1CC1", "delta_h_a_to_b_kcal_per_mol": -24.3, "delta_g_a_to_b_kcal_per_mol": -24.4}
{"tautomer_a": "O=CC1=CC=C(S)CC1=C1CC1", "tautomer_b": "O=Cc1ccc(S)cc1C1CC1", "delta_h_a_to_b_kcal_per_mol": -35.2, "delta_g_a_to_b_kcal_per_mol": -35.1}
{"tautomer_a": "O=CC1C=CC(S)=CC1=C1CC1", "tautomer_b": "O=Cc1ccc(S)cc1C1CC1", "delta_h_a_to_b_kcal_per_mol": -40.2, "delta_g_a_to_b_kcal_per_mol": -39.4}
{"tautomer_a": "S=C1C=CC(C2CC2)=C(c2ccccc2)C1", "tautomer_b": "Sc1ccc(C2CC2)c(-c2ccccc2)c1", "delta_h_a_to_b_kcal_per_mol": -23.5, "delta_g_a_to_b_kcal_per_mol": -24.1}
{"tautomer_a": "C#Cc1cocc1C(=C)O", "tautomer_b": "C#Cc1cocc1C(C)=O", "delta_h_a_to_b_kcal_per_mol": -10.9, "delta_g_a_to_b_kcal_per_mol": -11.3}
{"tautomer_a": "C#Cc1cocc1C(=N)O", "tautomer_b": "C#Cc1cocc1C(N)=O", "delta_h_a_to_b_kcal_per_mol": -11.7, "delta_g_a_to_b_kcal_per_mol": -12.0}
{"tautomer_a": "C#Cc1cocc1N=C(C)O", "tautomer_b": "C#Cc1cocc1NC(C)=O", "delta_h_a_to_b_kcal_per_mol": -12.4, "delta_g_a_to_b_kcal_per_mol": -12.9}
{"tautomer_a": "C#Cc1cocc1NC(=C)O", "tautomer_b": "C#Cc1cocc1NC(C)=O", "delta_h_a_to_b_kcal_per_mol": -25.8, "delta_g_a_to_b_kcal_per_mol": -26.1}
{"tautomer_a": "C#Cc1cocc1OC(=C)O", "tautomer_b": "C#Cc1cocc1OC(C)=O", "delta_h_a_to_b_kcal_per_mol": -28.2, "delta_g_a_to_b_kcal_per_mol": -28.5}
{"tautomer_a": "C=Cc1cocc1C(=N)O", "tautomer_b": "C=Cc1cocc1C(N)=O", "delta_h_a_to_b_kcal_per_mol": -11.0, "delta_g_a_to_b_kcal_per_mol": -11.2}
{"tautomer_a": "C=Cc1cocc1N=C(C)O", "tautomer_b": "C=Cc1cocc1NC(C)=O", "delta_h_a_to_b_kcal_per_mol": -10.6, "delta_g_a_to_b_kcal_per_mol": -11.2}
{"tautomer_a": "C=Cc1cocc1NC(=C)O", "tautomer_b": "C=Cc1cocc1NC(C)=O", "delta_h_a_to_b_kcal_per_mol": -25.4, "delta_g_a_to_b_kcal_per_mol": -25.8}